## Conformers of O=S(=O)(O)OCC(F)F, calculated (isolated molecules, atoms numbered as in the SMILES, hydrogens last, ±0.1 kcal/mol)

conformer	shape	energy above the lowest (kcal/mol)
1	O1-S2-O4-H10 -31°; O1-S2-O5-C6 -174°; S2-O5-C6-C7 -169°; O5-C6-C7-F8 69°	0.00
2	O1-S2-O4-H10 -37°; O1-S2-O5-C6 24°; S2-O5-C6-C7 93°; O5-C6-C7-F8 172°	0.08
3	O1-S2-O4-H10 32°; O1-S2-O5-C6 162°; S2-O5-C6-C7 73°; O5-C6-C7-F8 175°	0.22
4	O1-S2-O4-H10 -160°; O1-S2-O5-C6 -38°; S2-O5-C6-C7 179°; O5-C6-C7-F8 -68°	0.63
5	O1-S2-O4-H10 -168°; O1-S2-O5-C6 -39°; S2-O5-C6-C7 -158°; O5-C6-C7-F8 61°	1.26